# Computed bond dissociation enthalpies (isolated molecules, 298.15 K, some bonds left out, ±0.5 kcal/mol)

## CN=C(C)OC(F)(F)F

bond: radicals formed | bond dissociation enthalpy (kcal/mol)
C-F: CN=C(C)O[C](F)F + fluorine atom, [F] | 126.5
C-O: C[C]=NC + [O]C(F)(F)F | 100.3
C-C: CN=[C]OC(F)(F)F + methyl radical, [CH3] | 93.8
C-H: [CH2]C(=NC)OC(F)(F)F + hydrogen atom, [H] | 93.7
C-H: [CH2]N=C(C)OC(F)(F)F + hydrogen atom, [H] | 89.6
C-O: CN=C(C)[O] + F[C](F)F | 84.3
C-N: methyl radical, [CH3] + CC(=[N])OC(F)(F)F | 79.6

## NS(=O)(=O)C1CC(B(O)O)OCO1

B-O: NS(=O)(=O)C1CC([B]O)OCO1 + hydroxyl radical, [OH] | 148.5
O-H: NS(=O)(=O)C1CC(B([O])O)OCO1 + hydrogen atom, [H] | 114.0
N-H: [NH]S(=O)(=O)C1CC(B(O)O)OCO1 + hydrogen atom, [H] | 107.5
C-B: NS(=O)(=O)C1C[CH]OCO1 + O[B]O | 98.1
C-H: NS(=O)(=O)C1CC(B(O)O)O[CH]O1 + hydrogen atom, [H] | 95.4
C-H: NS(=O)(=O)[C]1CC(B(O)O)OCO1 + hydrogen atom, [H] | 94.7
C-H: NS(=O)(=O)C1C[C](B(O)O)OCO1 + hydrogen atom, [H] | 89.2
N-S: amino radical, [NH2] + O=[S](=O)C1CC(B(O)O)OCO1 | 78.4
C-S: N[S](=O)=O + OB(O)C1C[CH]OCO1 | 69.2

## O=C(C=CO)Cc1ccc([N+](=O)[O-])cc1

C-O: [CH]=CC(=O)Cc1ccc([N+](=O)[O-])cc1 + hydroxyl radical, [OH] | 119.1
C-H: O=C([C]=CO)Cc1ccc([N+](=O)[O-])cc1 + hydrogen atom, [H] | 116.6
C-H: O=C(C=CO)Cc1c[c]c([N+](=O)[O-])cc1 + hydrogen atom, [H] | 115.5
C-H: O=C(C=CO)Cc1[c]cc([N+](=O)[O-])cc1 + hydrogen atom, [H] | 113.4
C-C: O=[C]Cc1ccc([N+](=O)[O-])cc1 + [CH]=CO | 108.0
C-C: [CH2]C(=O)C=CO + O=[N+]([O-])c1cc[c]cc1 | 96.9
O-H: [O]C=CC(=O)Cc1ccc([N+](=O)[O-])cc1 + hydrogen atom, [H] | 95.0
C-H: O=C([CH]c1ccc([N+](=O)[O-])cc1)C=CO + hydrogen atom, [H] | 83.3
C-C: O=[C]C=CO + [CH2]c1ccc([N+](=O)[O-])cc1 | 74.6
C-N: O=C(C=CO)Cc1cc[c]cc1 + O=[N+][O-] | 73.6

## CN(C)CN(C)C(=O)CS

C-H: [CH2]N(C)CN(C)C(=O)CS + hydrogen atom, [H] | 93.4
C-H: [CH2]N(CN(C)C)C(=O)CS + hydrogen atom, [H] | 93.1
C-N: C[N]CN(C)C + O=[C]CS | 91.6
C-H: CN(C)[CH]N(C)C(=O)CS + hydrogen atom, [H] | 90.8
C-N: CN(C)C[N]C(=O)CS + methyl radical, [CH3] | 88.9
S-H: CN(C)CN(C)C(=O)C[S] + hydrogen atom, [H] | 87.6
C-H: CN(C)CN(C)C(=O)[CH]S + hydrogen atom, [H] | 84.8
C-N: [CH2]N(C)C + C[N]C(=O)CS | 84.5
C-N: methyl radical, [CH3] + C[N]CN(C)C(=O)CS | 79.9
C-C: CN(C)CN(C)[C]=O + [CH2]S | 78.4
C-N: C[N]C + [CH2]N(C)C(=O)CS | 75.1
C-S: [CH2]C(=O)N(C)CN(C)C + sulfanyl radical, [SH] | 71.1